Relaxed molecules: calculated positions (Å); atoms in no particular order

atom x y z
O1 3.16 2.04 1.01
C2 -1.24 -1.31 -0.39
H3 -1.60 -0.27 -2.19
H4 1.28 0.73 2.03
C5 0.03 0.34 0.35
H6 1.14 1.71 -1.19
N7 -1.12 -0.33 -1.30
C8 0.92 1.24 1.14
N9 -2.04 -2.42 -0.62
H10 -1.81 -2.91 -1.47
H11 0.35 2.11 1.48
C12 -0.50 -0.92 0.71
H13 -2.03 -3.07 0.15
N14 -0.35 0.69 -0.87
H15 -0.34 -1.46 1.62
C16 2.14 1.79 0.42
O17 2.01 2.04 -0.88

Bonds of each atom but hydrogen, with their lengths:
O1: C16 1.20
C2: N7 1.34, N9 1.39, C12 1.38
C5: C8 1.49, C12 1.41, N14 1.32
N7: C2 1.34, H3 1.01, N14 1.35
C8: H4 1.09, C5 1.49, H11 1.09, C16 1.52
N9: C2 1.39, H10 1.01, H13 1.01
C12: C2 1.38, C5 1.41, H15 1.07
N14: C5 1.32, N7 1.35
C16: O1 1.20, C8 1.52, O17 1.33
O17: H6 0.98, C16 1.33

Double bond: O1=C16
Aromatic bonds: C2:N7, C2:C12, C5:C12, C5:N14, N7:N14

SMILES: Nc1cc(CC(=O)O)n[nH]1

Atoms in the order of the SMILES: N9, C2, C12, C5, C8, C16, O1, O17, N14, N7


atom x y z
H1 0.57 -1.20 1.33
H2 -3.44 1.02 -0.11
O3 2.00 0.30 1.17
H4 -0.59 -0.18 -3.06
H5 1.24 0.38 -1.52
H6 4.36 -2.39 1.53
H7 1.11 -0.50 2.86
C8 1.08 1.37 0.99
C9 -2.42 0.88 -0.42
H10 0.68 1.68 1.97
C11 -2.15 0.37 -1.69
C12 -0.05 1.02 0.07
C13 0.22 0.52 -1.21
H14 3.83 -0.81 1.00
C15 -3.27 0.00 -2.63
N16 3.65 -1.68 1.46
C17 -1.38 1.19 0.45
H18 -4.17 0.58 -2.41
H19 1.67 2.19 0.59
C20 2.44 -1.91 2.01
H21 -1.60 1.57 1.44
C22 1.43 -0.79 1.86
C23 -0.82 0.20 -2.07
H24 -3.52 -1.05 -2.54
H25 -2.99 0.19 -3.66
O26 2.14 -2.94 2.59

Bonds of each atom but hydrogen, with their lengths:
O3: C8 1.42, C22 1.41
C8: O3 1.42, H10 1.10, C12 1.50, H19 1.09
C9: H2 1.08, C11 1.39, C17 1.39
C11: C9 1.39, C15 1.51, C23 1.39
C12: C8 1.50, C13 1.40, C17 1.39
C13: H5 1.08, C12 1.40, C23 1.39
C15: C11 1.51, H18 1.09, H24 1.08, H25 1.08
N16: H6 1.01, H14 1.00, C20 1.35
C17: C9 1.39, C12 1.39, H21 1.08
C20: N16 1.35, C22 1.52, O26 1.22
C22: H1 1.09, O3 1.41, H7 1.09, C20 1.52
C23: H4 1.09, C11 1.39, C13 1.39
O26: C20 1.22

Double bond: C20=O26
Aromatic bonds: C9:C11, C9:C17, C11:C23, C12:C13, C12:C17, C13:C23

SMILES: Cc1ccc(COCC(N)=O)cc1

Atoms in the order of the SMILES: C15, C11, C9, C17, C12, C8, O3, C22, C20, N16, O26, C13, C23